Distorted molecules: computed positions (bohr), displacements from the relaxed shape (bohr), forces (hartree/bohr, ±0.00018) and work on the way back, half of force times distance (hartree); atoms in the order of the SMILES, hydrogens last

# C=C/C=C\C=C\[N+](=O)[O-]

atom x y z dx dy dz Fx Fy Fz work
C1 2.946 -5.011 2.625 0.000 0.000 0.000 0.0573 0.0999 -0.0551 0.0000
C2 1.611 -3.105 1.625 0.000 0.000 0.000 0.0021 0.0005 -0.0004 0.0000
C3 2.815 -0.949 0.445 0.000 0.000 0.000 0.0000 0.0005 0.0000 0.0000
C4 1.644 1.064 -0.599 0.000 0.000 0.000 -0.0002 0.0004 -0.0003 0.0000
C5 -1.061 1.401 -0.723 0.000 0.000 0.000 0.0004 0.0000 -0.0001 0.0000
C6 -2.114 3.432 -1.793 0.000 0.000 0.000 0.0000 -0.0002 0.0000 0.0000
N7 -4.837 3.705 -1.890 0.000 0.000 0.000 0.0002 0.0002 -0.0003 0.0000
O8 -5.620 5.633 -2.909 0.000 0.000 0.000 -0.0001 -0.0003 0.0002 0.0000
O9 -6.170 2.049 -0.981 0.000 0.000 0.000 0.0000 0.0002 0.0000 0.0000
H10 2.140 -6.412 3.402 0.112 0.191 -0.107 -0.0594 -0.1028 0.0568 0.0162
H11 4.989 -5.002 2.581 0.000 0.000 0.000 0.0004 0.0017 -0.0010 0.0000
H12 -0.430 -3.175 1.703 0.000 0.000 0.000 -0.0001 0.0000 0.0000 0.0000
H13 4.863 -0.979 0.419 0.000 0.000 0.000 -0.0004 -0.0001 0.0000 0.0000
H14 2.796 2.547 -1.411 0.000 0.000 0.000 -0.0001 -0.0001 0.0000 0.0000
H15 -2.317 -0.007 0.058 0.000 0.000 0.000 -0.0001 0.0000 0.0000 0.0000
H16 -1.141 4.998 -2.657 0.000 0.000 0.000 -0.0001 -0.0001 0.0001 0.0000

Sum of the work: 0.0162 hartree. Energy above the relaxed shape: 0.0142 hartree

# CC(=O)O[C@H]1N[C@@H]1C1CCC1

atom x y z dx dy dz Fx Fy Fz work
C1 3.538 -4.802 -5.957 -0.046 -0.097 0.219 0.0319 -0.0103 -0.0648 0.0073
C2 3.825 -2.581 -4.336 0.116 -0.148 0.157 0.0405 0.0974 -0.0251 0.0068
O3 5.376 -0.629 -4.546 0.058 0.205 -0.014 -0.0672 -0.1037 0.0153 0.0127
O4 1.785 -2.582 -2.920 0.067 -0.196 -0.039 0.0119 0.0439 0.0659 0.0052
C5 1.795 -0.326 -1.151 0.210 -0.127 0.234 -0.2255 -0.0541 -0.1418 0.0368
N6 0.182 1.657 -2.422 0.008 -0.204 0.068 0.0601 0.0415 -0.0017 0.0041
C7 -0.820 0.380 -0.320 0.055 -0.081 -0.020 -0.0447 -0.0266 0.0157 0.0003
C8 -1.283 1.639 2.131 -0.229 -0.054 -0.101 0.0995 0.0653 0.0180 0.0141
C9 -3.523 3.423 2.830 -0.094 0.137 -0.016 0.0003 -0.0815 0.0018 0.0056
C10 -3.236 2.374 5.586 0.086 0.138 0.019 -0.1091 -0.0573 -0.0514 0.0091
C11 -1.771 0.186 4.502 -0.075 0.152 -0.051 0.0317 -0.0374 0.0414 0.0051
H12 2.302 -4.369 -7.652 0.185 0.028 -0.068 -0.0019 -0.0031 0.0307 0.0013
H13 5.270 -5.004 -7.074 -0.120 -0.046 0.038 0.0059 -0.0069 0.0102 0.0000
H14 3.097 -6.587 -5.035 0.015 -0.211 0.059 -0.0050 0.0077 0.0006 0.0008
H15 3.262 0.014 -0.316 -0.051 -0.190 0.060 0.1632 0.0372 0.0902 0.0050
H16 1.029 3.445 -1.964 0.107 -0.090 -0.030 -0.0211 -0.0323 -0.0064 -0.0004
H17 -2.590 -0.728 -0.810 -0.128 -0.009 0.018 0.0295 -0.0003 -0.0006 0.0019
H18 0.676 2.750 2.531 0.022 -0.042 -0.069 -0.0399 -0.0138 -0.0087 -0.0002
H19 -3.651 5.287 2.566 -0.325 -0.033 -0.008 0.0157 0.0757 -0.0119 0.0038
H20 -5.113 2.729 1.690 -0.051 0.176 -0.138 -0.0072 -0.0083 0.0164 0.0017
H21 -5.176 1.875 6.448 -0.077 0.100 -0.038 0.0301 0.0050 -0.0096 0.0007
H22 -2.371 3.432 6.859 -0.143 -0.036 0.060 0.0473 0.0524 0.0484 0.0029
H23 -2.804 -1.385 3.889 0.068 0.177 -0.105 -0.0362 -0.0224 -0.0014 0.0031
H24 -0.356 -0.884 5.840 -0.217 -0.236 0.132 -0.0100 0.0319 -0.0312 0.0047

Sum of the work: 0.1324 hartree. Energy above the relaxed shape: 0.1290 hartree